Computed conformers of CC(=O)Oc1ccc2c(Cl)c[nH]c2c1 (gas phase, atoms numbered as in the SMILES, hydrogens last, from a machine-learned potential, ±0.4 kJ/mol)

conformer	shape	energy above the lowest (kJ/mol)
1	C1-C2-O4-C5 -180°; C2-O4-C5-C6 130°	0.00
2	C1-C2-O4-C5 0°; C2-O4-C5-C6 89°	15.20